Enthalpies of isomers, computed (isolated molecules, 298.15 K)

**C9H19NSSi (±0.9 kJ/mol)**

isomer: ΔH relative to the lowest isomer listed (kJ/mol)
C=C[C@H](N/C=C\[Si](C)(C)C)SC: 5.9
C=C[C@H](N/C=C/[Si](C)(C)C)SC: 0.0

**C19H24ClNO (±1.3 kJ/mol)**

C[C@]1(Cl)CCCC[C@@H](CNc2ccc3ccccc3c2O)C1: 6.1
C[C@]1(Cl)CCCC[C@H](CNc2ccc3ccccc3c2O)C1: 0.0

**C12H12O3 (±1 kJ/mol)**

C=C(/C=C\C(=O)OC)Oc1ccccc1: 24.8
C=C(/C=C/C(=O)OC)Oc1ccccc1: 0.0

**C7H11F3N2O3 (±1 kJ/mol)**

NC(=O)[C@H]1C[C@@H]([C@@H](N)OC(F)(F)F)CO1: 2.4
NC(=O)[C@H]1C[C@H]([C@H](N)OC(F)(F)F)CO1: 1.2
NC(=O)[C@H]1C[C@H]([C@@H](N)OC(F)(F)F)CO1: 0.3
NC(=O)[C@H]1C[C@@H]([C@H](N)OC(F)(F)F)CO1: 0.0

**C15H17N (±3 kJ/mol)**

C(#C[C@H]1C[C@@H]2CCC[C@@H]2C1)c1ccccn1: 181.2
C#C[C@H]1CC[C@@H]2Cc3cccnc3[C@]2(C)C1: 147.8
c1ccc2c3c(ncc2c1)CCCCCC3: 17.4
c1cc2cc3c(cc2cn1)CCCCCC3: 0.0

**C9H7NO3 (±2 kJ/mol)**

O=[N+]([O-])[C@H]1C=C1Oc1ccccc1: 26.1
O=[N+]([O-])c1ccc([C@H]2C=C2O)cc1: 0.0